# Conformers (computed, gas phase, atoms numbered as in the SMILES, hydrogens last, ±0.4 kJ/mol)

## C#Cc1nc2c(o1)N[C@@H](/C=N/O)[C@@H]1S[C@@H]([P@@](C)CC=O)C[C@H]21

{"conformer": "1", "shape": "N8-C9-C10-N11 140°; C10-N11-O12-H27 179°; S14-C15-P16-C17 -162°; C15-P16-C18-C19 -44°; P16-C18-C19-O20 -91°", "energy_above_the_lowest_kj_per_mol": 0.0}
{"conformer": "2", "shape": "N8-C9-C10-N11 137°; C10-N11-O12-H27 179°; S14-C15-P16-C17 -173°; C15-P16-C18-C19 79°; P16-C18-C19-O20 -121°", "energy_above_the_lowest_kj_per_mol": 6.7}
{"conformer": "3", "shape": "N8-C9-C10-N11 -4°; C10-N11-O12-H27 -178°; S14-C15-P16-C17 -56°; C15-P16-C18-C19 79°; P16-C18-C19-O20 -110°", "energy_above_the_lowest_kj_per_mol": 8.0}
{"conformer": "4", "shape": "N8-C9-C10-N11 12°; C10-N11-O12-H27 178°; S14-C15-P16-C17 -164°; C15-P16-C18-C19 -173°; P16-C18-C19-O20 8°", "energy_above_the_lowest_kj_per_mol": 8.6}
{"conformer": "5", "shape": "N8-C9-C10-N11 12°; C10-N11-O12-H27 179°; S14-C15-P16-C17 83°; C15-P16-C18-C19 178°; P16-C18-C19-O20 101°", "energy_above_the_lowest_kj_per_mol": 12.6}

## C#Cc1nc2c(o1)N[C@@H](/C=N/O)[C@@H]1S[C@H]([P@@](C)CC=O)C[C@H]21

{"conformer": "1", "shape": "N8-C9-C10-N11 12°; C10-N11-O12-H27 178°; S14-C15-P16-C17 68°; C15-P16-C18-C19 -53°; P16-C18-C19-O20 89°", "energy_above_the_lowest_kj_per_mol": 0.0}
{"conformer": "2", "shape": "N8-C9-C10-N11 12°; C10-N11-O12-H27 179°; S14-C15-P16-C17 -53°; C15-P16-C18-C19 178°; P16-C18-C19-O20 100°", "energy_above_the_lowest_kj_per_mol": 1.9}
{"conformer": "3", "shape": "N8-C9-C10-N11 -10°; C10-N11-O12-H27 -179°; S14-C15-P16-C17 66°; C15-P16-C18-C19 -177°; P16-C18-C19-O20 100°", "energy_above_the_lowest_kj_per_mol": 7.5}
{"conformer": "4", "shape": "N8-C9-C10-N11 12°; C10-N11-O12-H27 178°; S14-C15-P16-C17 -167°; C15-P16-C18-C19 -66°; P16-C18-C19-O20 107°", "energy_above_the_lowest_kj_per_mol": 9.7}

## Cc1ccnc(Cc2cscc2S(N)(=O)=O)c1

{"conformer": "1", "shape": "N5-C6-C7-C8 -71°; C6-C7-C8-C9 -83°; C11-C12-S13-N14 106°; C12-S13-N14-H27 54°; hydrogen bond N14-H···N5 1.97 Å", "energy_above_the_lowest_kj_per_mol": 0.0}
{"conformer": "2", "shape": "N5-C6-C7-C8 -116°; C6-C7-C8-C9 -126°; C11-C12-S13-N14 -137°; C12-S13-N14-H27 66°; hydrogen bond N14-H···N5 2.01 Å", "energy_above_the_lowest_kj_per_mol": 8.6}
{"conformer": "3", "shape": "N5-C6-C7-C8 -72°; C6-C7-C8-C9 -86°; C11-C12-S13-N14 100°; C12-S13-N14-H27 -164°; hydrogen bond N14-H···N5 2.00 Å", "energy_above_the_lowest_kj_per_mol": 9.6}
{"conformer": "4", "shape": "N5-C6-C7-C8 85°; C6-C7-C8-C9 -69°; C11-C12-S13-N14 -116°; C12-S13-N14-H27 93°", "energy_above_the_lowest_kj_per_mol": 15.5}
{"conformer": "5", "shape": "N5-C6-C7-C8 -85°; C6-C7-C8-C9 67°; C11-C12-S13-N14 116°; C12-S13-N14-H27 -95°", "energy_above_the_lowest_kj_per_mol": 15.7}